## Electron affinities of radicals (computed, isolated molecules, 298.15 K, machine-learned potential, ±0.6 kcal/mol)

radical: anion, electron affinity (kcal/mol)
[NH]C(=O)c1nccc(C(F)(F)F)n1: [NH-]C(=O)c1nccc(C(F)(F)F)n1, 77.3